**Bond dissociation enthalpy by substituent, calculated (isolated molecules, 298.15 K, from a machine-learned potential, ±1.9 kJ/mol)**

| substituent | molecule | product | bond dissociation enthalpy (kJ/mol) |
| --- | --- | --- | --- |
| trimethylsilyl | C[Si](C)(C)C1C=CCC1 | C[Si](C)(C)C1C=C[CH]C1 + [H] | 348.4 |
| methoxycarbonyl | COC(=O)C1C=CCC1 | COC(=O)C1C=C[CH]C1 + [H] | 354.0 |
| 4-methylphenyl | Cc1ccc(C2C=CCC2)cc1 | Cc1ccc(C2C=C[CH]C2)cc1 + [H] | 354.3 |
| 4-pyridyl | C1=CC(c2ccncc2)CC1 | [CH]1C=CC(c2ccncc2)C1 + [H] | 354.5 |
| propynyl | CC#CC1C=CCC1 | CC#CC1C=C[CH]C1 + [H] | 355.7 |